**Computed bond strengths (isolated molecules, 298.15 K, from a machine-learned potential, ±2 kJ/mol)**

N#CC(Cl)CO

bond	radicals formed	bond dissociation enthalpy (kJ/mol)
C-Cl	N#C[CH]CO + [Cl]	307.4
C-C	N#C[CH]Cl + [CH2]O	329.1
C-H	N#C[C](Cl)CO + [H]	381.2
C-H	N#CC(Cl)[CH]O + [H]	398.3
C-O	[CH2]C(Cl)C#N + [OH]	399.2
O-H	N#CC(Cl)C[O] + [H]	450.8
C-C	[C]#N + OC[CH]Cl	473.8

C#CC1CCCC(C2CC2)O1

bond	radicals formed	bond dissociation enthalpy (kJ/mol)
C-H	C#C[C]1CCCC(C2CC2)O1 + [H]	359.1
C-H	C#CC1CCC[C](C2CC2)O1 + [H]	394.0
C-C	C#CC1CCC[CH]O1 + [CH]1CC1	410.1
C-H	C#CC1C[CH]CC(C2CC2)O1 + [H]	415.7
C-H	C#CC1CC[CH]C(C2CC2)O1 + [H]	420.5
C-H	C#CC1[CH]CCC(C2CC2)O1 + [H]	422.5
C-H	C#CC1CCCC([C]2CC2)O1 + [H]	451.4
C-H	C#CC1CCCC(C2[CH]C2)O1 + [H]	455.4
C-C	[C]#C + [CH]1CCCC(C2CC2)O1	502.9
C-H	[C]#CC1CCCC(C2CC2)O1 + [H]	554.0

CSCOc1[nH]nc2nnc(NN)cc12

bond	radicals formed	bond dissociation enthalpy (kJ/mol)
C-O	[CH2]SC + NNc1cc2c([O])[nH]nc2nn1	152.6
N-N	CSCOc1[nH]nc2nnc([NH])cc12 + [NH2]	222.4
C-S	C[S] + [CH2]Oc1[nH]nc2nnc(NN)cc12	305.7
C-S	[CH3] + NNc1cc2c(OC[S])[nH]nc2nn1	313.6
N-H	CSCOc1[nH]nc2nnc(N[NH])cc12 + [H]	330.8
N-H	CSCOc1[nH]nc2nnc([N]N)cc12 + [H]	331.1
N-H	CSCOC1=c2cc(NN)nnc2=N[N]1 + [H]	337.0
C-N	CSCOc1[nH]nc2nn[c]cc12 + [NH]N	359.8
C-H	[CH2]SCOc1[nH]nc2nnc(NN)cc12 + [H]	397.8
C-H	CS[CH]Oc1[nH]nc2nnc(NN)cc12 + [H]	402.3
C-O	CSC[O] + NNc1cc2[c][nH]nc2nn1	434.7
C-H	CSCOc1[nH]nc2nnc(NN)[c]c12 + [H]	459.2

CP(C)NC(B(O)O)n1nnc(C(F)F)n1

bond	radicals formed	bond dissociation enthalpy (kJ/mol)
C-N	CP(C)[NH] + OB(O)[CH]n1nnc(C(F)F)n1	264.2
C-P	[CH3] + C[P]NC(B(O)O)n1nnc(C(F)F)n1	304.6
C-H	CP(C)N[C](B(O)O)n1nnc(C(F)F)n1 + [H]	322.9
N-P	C[P]C + [NH]C(B(O)O)n1nnc(C(F)F)n1	331.6
C-B	CP(C)N[CH]n1nnc(C(F)F)n1 + O[B]O	380.4
N-H	CP(C)[N]C(B(O)O)n1nnc(C(F)F)n1 + [H]	380.6
C-N	CP(C)N[CH]B(O)O + FC(F)C1=N[N]N=N1	391.5
C-H	[CH2]P(C)NC(B(O)O)n1nnc(C(F)F)n1 + [H]	408.6
C-H	CP(C)NC(B(O)O)n1nnc([C](F)F)n1 + [H]	413.0
C-F	CP(C)NC(B(O)O)n1nnc([CH]F)n1 + [F]	459.4
C-C	CP(C)NC(B(O)O)n1n[c]nn1 + F[CH]F	467.4
O-H	CP(C)NC(B([O])O)n1nnc(C(F)F)n1 + [H]	488.8
B-O	CP(C)NC([B]O)n1nnc(C(F)F)n1 + [OH]	626.1

CS(=O)(=O)c1ccc2nc(Cl)[nH]c2c1

bond	radicals formed	bond dissociation enthalpy (kJ/mol)
C-S	[CH3] + O=[S](=O)c1ccc2nc(Cl)[nH]c2c1	300.7
C-S	C[S](=O)=O + Clc1nc2cc[c]cc2[nH]1	351.6
C-Cl	CS(=O)(=O)c1ccc2n[c][nH]c2c1 + [Cl]	412.8
N-H	CS(=O)(=O)c1ccc2c(c1)[N]C(Cl)=N2 + [H]	421.0
C-H	[CH2]S(=O)(=O)c1ccc2nc(Cl)[nH]c2c1 + [H]	435.9
C-H	CS(=O)(=O)c1[c]cc2nc(Cl)[nH]c2c1 + [H]	480.0
C-H	CS(=O)(=O)c1c[c]c2nc(Cl)[nH]c2c1 + [H]	482.9
C-H	CS(=O)(=O)c1[c]c2[nH]c(Cl)nc2cc1 + [H]	484.6

CON1CCC(C#N)C1

bond	radicals formed	bond dissociation enthalpy (kJ/mol)
N-O	C[O] + N#CC1CC[N]C1	220.8
C-O	[CH3] + N#CC1CCN([O])C1	229.7
C-H	CON1CC[C](C#N)C1 + [H]	376.1
C-H	CON1[CH]CC(C#N)C1 + [H]	397.0
C-H	CON1[CH]C(C#N)CC1 + [H]	397.7
C-H	[CH2]ON1CCC(C#N)C1 + [H]	405.0
C-H	CON1C[CH]C(C#N)C1 + [H]	415.4
C-C	CON1C[CH]CC1 + [C]#N	497.5

c1csc(C2COCO2)c1

bond	radicals formed	bond dissociation enthalpy (kJ/mol)
C-H	c1csc([C]2COCO2)c1 + [H]	341.5
C-H	[CH]1OCC(c2cccs2)O1 + [H]	395.5
C-H	[CH]1OCOC1c1cccs1 + [H]	398.4
C-C	[c]1cccs1 + [CH]1COCO1	436.0
C-H	[c]1csc(C2COCO2)c1 + [H]	483.0
C-H	[c]1ccsc1C1COCO1 + [H]	483.7
C-H	[c]1ccc(C2COCO2)s1 + [H]	492.0

C=Cc1ccc(C(=O)O)nn1

bond	radicals formed	bond dissociation enthalpy (kJ/mol)
C-C	C=Cc1cc[c]nn1 + O=[C]O	434.3
C-H	C=[C]c1ccc(C(=O)O)nn1 + [H]	443.0
C-H	[CH]=Cc1ccc(C(=O)O)nn1 + [H]	463.9
C-H	C=Cc1[c]cc(C(=O)O)nn1 + [H]	466.2
C-O	C=Cc1ccc([C]=O)nn1 + [OH]	473.6
O-H	C=Cc1ccc(C([O])=O)nn1 + [H]	475.7
C-H	C=Cc1c[c]c(C(=O)O)nn1 + [H]	479.1
C-C	[CH]=C + O=C(O)c1cc[c]nn1	481.7